**Conformers (computed, isolated molecules, atoms numbered as in the SMILES, hydrogens last, ±0.1 kcal/mol)**

**O=c1cc(CO)oc2ccccc12**

conformer: shape | energy above the lowest (kcal/mol)
1: C3-C4-C5-O6 -6°; C4-C5-O6-H17 -68° | 0.00
2: C3-C4-C5-O6 -120°; C4-C5-O6-H17 -61° | 0.11
3: C3-C4-C5-O6 1°; C4-C5-O6-H17 -178° | 0.64
4: C3-C4-C5-O6 114°; C4-C5-O6-H17 166° | 1.78

**C#CN1CC[C@H](S)CC1=O**

1: C5-C6-S7-H17 -63° | 0.00
2: C5-C6-S7-H17 -177° | 0.18
3: C5-C6-S7-H17 174° | 2.53
4: C5-C6-S7-H17 -64° | 2.99
5: C5-C6-S7-H17 -68° | 3.14

19
C#CN1CC[C@H](S)CC1=O conformer 1, 0.00 kcal/mol
C 1.8694 2.6761 -1.8928
C 1.3343 1.7623 -1.3210
N 0.6800 0.7972 -0.6329
C -0.5044 1.2313 0.1209
C -0.9482 0.1885 1.1268
C -1.0745 -1.1603 0.4436
S -1.8237 -2.4320 1.4974
C 0.2885 -1.5847 -0.0788
C 1.0382 -0.5264 -0.8625
O 1.9405 -0.8133 -1.6139
H 2.3612 3.4605 -2.4099
H -0.2458 2.1637 0.6183
H -1.3133 1.4422 -0.5831
H -0.2216 0.1130 1.9395
H -1.8995 0.4954 1.5580
H -1.7779 -1.0743 -0.3889
H -0.8602 -2.4262 2.4276
H 0.9317 -1.8482 0.7653
H 0.2252 -2.4649 -0.7136

19
C#CN1CC[C@H](S)CC1=O conformer 2, 0.18 kcal/mol
C 3.3351 1.7150 0.5241
C 2.2506 1.2007 0.4370
N 1.0356 0.6338 0.2485
C 0.6445 0.3934 -1.1479
C -0.8335 0.0899 -1.2747
C -1.2082 -1.0058 -0.2927
S -2.9365 -1.4776 -0.5919
C -0.9898 -0.4899 1.1184
C 0.3652 0.1414 1.3620
O 0.8216 0.2592 2.4752
H 4.2884 2.1667 0.6332
H 0.9047 1.2854 -1.7140
H 1.2360 -0.4367 -1.5414
H -1.4254 0.9827 -1.0624
H -1.0397 -0.2133 -2.3012
H -0.5800 -1.8787 -0.4778
H -3.0262 -2.3690 0.4017
H -1.7370 0.2760 1.3390
H -1.1054 -1.2732 1.8648

19
C#CN1CC[C@H](S)CC1=O conformer 3, 2.53 kcal/mol
C 0.3151 -3.0169 -2.2177
C 0.2703 -2.1143 -1.4227
N 0.2432 -1.0716 -0.5652
C 0.9829 0.1532 -0.8819
C 0.1271 1.3869 -0.6165
C -0.6751 1.2491 0.6930
S -0.5310 2.8142 1.6033
C -0.2045 0.0514 1.5157
C -0.3171 -1.2146 0.6970
O -0.8559 -2.2302 1.0673
H 0.3429 -3.8241 -2.9047
H 1.8974 0.1852 -0.2866
H 1.2707 0.0978 -1.9273
H -0.5607 1.5441 -1.4451
H 0.7880 2.2545 -0.5760
H -1.7262 1.1038 0.4510
H -1.3924 2.5123 2.5821
H 0.8327 0.2009 1.8241
H -0.8072 -0.0815 2.4099

19
C#CN1CC[C@H](S)CC1=O conformer 4, 2.99 kcal/mol
C 2.8678 1.1837 2.1027
C 1.9617 0.7007 1.4745
N 0.9205 0.1989 0.7762
C -0.3526 0.9239 0.7436
C -0.9184 0.9700 -0.6722
C -0.7495 -0.3789 -1.4005
S -2.2077 -0.8630 -2.3670
C -0.3027 -1.4835 -0.4426
C 0.9788 -1.0881 0.2571
O 1.9606 -1.7865 0.3390
H 3.6778 1.5941 2.6504
H -1.0573 0.4417 1.4245
H -0.1662 1.9253 1.1196
H -0.4200 1.7527 -1.2418
H -1.9723 1.2383 -0.6120
H 0.0209 -0.2762 -2.1655
H -3.0390 -0.9766 -1.3230
H -0.1221 -2.4155 -0.9687
H -1.0802 -1.6609 0.3058

**O=C(CC(F)(F)F)NC[N+](=O)[O-]**

1: O1-C2-C3-C4 138°; C2-C3-C4-F5 -174°; O1-C2-N8-C9 10°; C2-N8-C9-N10 79°; N8-C9-N10-O11 -176° | 0.00
2: O1-C2-C3-C4 122°; C2-C3-C4-F5 66°; O1-C2-N8-C9 -11°; C2-N8-C9-N10 -78°; N8-C9-N10-O11 -5° | 0.48
3: O1-C2-C3-C4 -12°; C2-C3-C4-F5 -58°; O1-C2-N8-C9 -14°; C2-N8-C9-N10 -78°; N8-C9-N10-O11 176° | 1.96
4: O1-C2-C3-C4 0°; C2-C3-C4-F5 -180°; O1-C2-N8-C9 0°; C2-N8-C9-N10 -179°; N8-C9-N10-O11 0° | 5.01

17
O=C(CC(F)(F)F)NC[N+](=O)[O-] conformer 1, 0.00 kcal/mol
O -0.2947 -1.6463 0.9744
C -0.0009 -0.5213 0.6390
C 0.1903 0.5800 1.6651
C 1.3635 1.4967 1.4400
F 1.5119 2.3332 2.4665
F 2.5052 0.8236 1.2948
F 1.2085 2.2552 0.3368
N 0.1524 -0.1684 -0.6775
C -0.2499 -1.0787 -1.6741
N -1.7622 -1.0758 -1.8858
O -2.1714 -1.8985 -2.6834
O -2.4322 -0.2657 -1.2745
H -0.7108 1.1926 1.6956
H 0.3161 0.0999 2.6308
H 0.2202 0.8062 -0.9111
H -0.0142 -2.0984 -1.3928
H 0.1684 -0.8342 -2.6439

17
O=C(CC(F)(F)F)NC[N+](=O)[O-] conformer 2, 0.48 kcal/mol
O 0.9767 1.2006 1.2164
C 0.8234 0.3174 0.4048
C 1.4037 -1.0703 0.6110
C 0.3821 -2.1792 0.6095
F -0.1980 -2.3212 -0.5994
F -0.5891 -1.9680 1.4910
F 0.9571 -3.3466 0.9015
N 0.1791 0.5232 -0.7916
C -0.5191 1.7328 -0.9847
N -1.8732 1.7484 -0.2827
O -2.2549 0.7317 0.2623
O -2.4735 2.8057 -0.3507
H 1.8986 -1.0720 1.5771
H 2.1325 -1.2939 -0.1666
H -0.1207 -0.2856 -1.3082
H -0.7462 1.9072 -2.0307
H 0.0217 2.5699 -0.5591

17
O=C(CC(F)(F)F)NC[N+](=O)[O-] conformer 3, 1.96 kcal/mol
O 0.0578 -1.2255 -0.8393
C 0.1983 -0.3918 0.0207
C 1.5238 0.2300 0.4062
C 2.7188 -0.4823 -0.1764
F 2.7622 -1.7632 0.1870
F 2.7488 -0.4225 -1.5029
F 3.8419 0.0976 0.2756
N -0.8636 0.0822 0.7668
C -2.1717 -0.1883 0.3163
N -2.5951 0.7323 -0.8257
O -3.6865 0.4924 -1.3057
O -1.8421 1.6306 -1.1533
H 1.6374 0.2399 1.4891
H 1.5453 1.2611 0.0525
H -0.7197 0.9275 1.2915
H -2.2408 -1.1896 -0.0924
H -2.9150 -0.0304 1.0899

17
O=C(CC(F)(F)F)NC[N+](=O)[O-] conformer 4, 5.01 kcal/mol
O 1.3753 0.9444 0.0716
C 0.4249 0.2572 -0.2374
C 0.0942 -0.1640 -1.6569
C 1.0632 0.3647 -2.6838
F 0.6842 -0.0523 -3.9029
F 2.3021 -0.0770 -2.4845
F 1.0918 1.6944 -2.7142
N -0.4514 -0.2080 0.6904
C -0.2381 0.1243 2.0635
N -1.3079 -0.5092 2.9002
O -2.1618 -1.1865 2.3478
O -1.2334 -0.2895 4.0923
H 0.0941 -1.2508 -1.7313
H -0.8994 0.1906 -1.9279
H -1.2484 -0.7810 0.4694
H -0.2974 1.1929 2.2563
H 0.7080 -0.2501 2.4471

**CCO[C@H]1CCCc2nnoc2[C@H]1S(C)(=O)=O**

1: C1-C2-O3-C4 -179°; C2-O3-C4-C5 85°; C12-C13-S14-C15 -174° | 0.00
2: C1-C2-O3-C4 -173°; C2-O3-C4-C5 167°; C12-C13-S14-C15 -46° | 0.22
3: C1-C2-O3-C4 175°; C2-O3-C4-C5 71°; C12-C13-S14-C15 54° | 0.37
4: C1-C2-O3-C4 -83°; C2-O3-C4-C5 144°; C12-C13-S14-C15 -175° | 1.15
5: C1-C2-O3-C4 -72°; C2-O3-C4-C5 106°; C12-C13-S14-C15 50° | 1.95

**C=C[C@]1(Cl)CS[C@](/C=N/O)([N+](=O)[O-])[C@@]1(CCO)SCC**

1: C1-C2-C3-Cl4 -3°; S6-C7-C8-N9 -9°; C8-N9-O10-H27 179°; S6-C7-N11-O12 141°; C7-C14-C15-C16 171° | 0.00
2: C1-C2-C3-Cl4 108°; S6-C7-C8-N9 -33°; C8-N9-O10-H27 -178°; S6-C7-N11-O12 167°; C7-C14-C15-C16 -173° | 0.73
3: C1-C2-C3-Cl4 110°; S6-C7-C8-N9 -104°; C8-N9-O10-H27 180°; S6-C7-N11-O12 11°; C7-C14-C15-C16 -56° | 1.65
4: C1-C2-C3-Cl4 113°; S6-C7-C8-N9 -15°; C8-N9-O10-H27 -178°; S6-C7-N11-O12 -16°; C7-C14-C15-C16 -61° | 2.40
5: C1-C2-C3-Cl4 -7°; S6-C7-C8-N9 -26°; C8-N9-O10-H27 -177°; S6-C7-N11-O12 164°; C7-C14-C15-C16 76° | 3.33

**C=C[C@]1(Cl)CS[C@@](/C=N/O)([N+](=O)[O-])[C@]1(CCO)SCC**

1: C1-C2-C3-Cl4 -11°; S6-C7-C8-N9 104°; C8-N9-O10-H27 -180°; S6-C7-N11-O12 -15°; C7-C14-C15-C16 -57° | 0.00
2: C1-C2-C3-Cl4 119°; S6-C7-C8-N9 21°; C8-N9-O10-H27 179°; S6-C7-N11-O12 -8°; C7-C14-C15-C16 -61° | 0.62
3: C1-C2-C3-Cl4 -10°; S6-C7-C8-N9 21°; C8-N9-O10-H27 179°; S6-C7-N11-O12 179°; C7-C14-C15-C16 -60° | 1.65
4: C1-C2-C3-Cl4 9°; S6-C7-C8-N9 119°; C8-N9-O10-H27 179°; S6-C7-N11-O12 -16°; C7-C14-C15-C16 -175° | 2.62
5: C1-C2-C3-Cl4 -5°; S6-C7-C8-N9 -5°; C8-N9-O10-H27 -180°; S6-C7-N11-O12 82°; C7-C14-C15-C16 -58° | 3.87